**Calculated electron affinities of radicals (isolated molecules, 298.15 K, ±2 kJ/mol)**

| radical | anion | electron affinity (kJ/mol) |
| --- | --- | --- |
| [CH2]S(=O)(=O)OC(C)CC#N | [CH2-]S(=O)(=O)OC(C)CC#N | 272 |
| [CH2]S(=O)(=O)CC(S)Cl | [CH2-]S(=O)(=O)CC(S)Cl | 271 |
| CS(=O)(=O)CC([S])Cl | CS(=O)(=O)CC([S-])Cl | 319 |
| [CH2]C(=O)CC1OC1C#N | [CH2-]C(=O)CC1OC1C#N | 228 |
| CC(=O)[CH]C1OC1C#N | CC(=O)[CH-]C1OC1C#N | 251 |
| CC(=O)CC1O[C]1C#N | CC(=O)CC1O[C-]1C#N | 211 |
| CC(C)(C)C1C[CH]C(=O)C(CO)C1 | CC(C)(C)C1C[CH-]C(=O)C(CO)C1 | 221 |
| CC(C)(C)C1CCC(=O)[C](CO)C1 | CC(C)(C)C1CCC(=O)[C-](CO)C1 | 195 |
| CC(C)(C)C1CCC(=O)C(C[O])C1 | CC(C)(C)C1CCC(=O)C(C[O-])C1 | 231 |
| [CH2]C(=O)CC=CCC#N | [CH2-]C(=O)CC=CCC#N | 227 |
| CC(=O)[CH]C=CCC#N | CC(=O)[CH-]C=CCC#N | 220 |
| CC(=O)CC=C[CH]C#N | CC(=O)CC=C[CH-]C#N | 183 |